Computed positions (Å), relaxed molecules. Atoms in the order of the SMILES, hydrogens last

atom x y z
C1 -1.613 2.484 -0.996
S2 0.060 1.926 -1.363
C3 -0.284 0.185 -1.721
C4 -0.724 -0.487 -0.448
O5 -1.902 -0.618 -0.169
C6 0.314 -0.925 0.489
C7 0.226 -1.459 1.739
C8 1.563 -1.692 2.167
C9 2.360 -1.286 1.144
O10 1.622 -0.818 0.112
H11 -1.533 3.534 -0.727
H12 -2.037 1.926 -0.165
H13 -2.251 2.382 -1.872
H14 -1.073 0.103 -2.465
H15 0.645 -0.233 -2.101
H16 -0.690 -1.649 2.269
H17 1.892 -2.104 3.104
H18 3.425 -1.269 1.004

SMILES: CSCC(=O)c1ccco1

atom x y z
C1 2.891 -0.819 -0.731
O2 1.705 -0.592 -0.003
C3 0.749 -1.596 -0.245
C4 -0.515 -1.217 0.500
C5 -1.069 0.085 -0.010
S6 -1.623 0.326 -1.518
O7 -1.031 1.014 0.958
C8 -1.497 2.319 0.642
C9 -2.963 2.383 0.655
N10 -4.115 2.468 0.706
H11 2.694 -0.828 -1.806
H12 3.575 -0.009 -0.496
H13 3.350 -1.772 -0.449
H14 1.113 -2.566 0.111
H15 0.539 -1.674 -1.317
H16 -1.264 -1.992 0.349
H17 -0.304 -1.125 1.564
H18 -1.131 2.631 -0.334
H19 -1.104 2.962 1.423

SMILES: COCCC(=S)OCC#N

atom x y z
C1 2.961 0.419 1.172
O2 3.023 -0.142 -0.123
C3 2.242 0.575 -1.056
C4 0.773 0.521 -0.774
C5 -0.086 1.568 -0.591
C6 -1.428 1.150 -0.375
C7 -1.558 -0.210 -0.383
C8 -2.782 -0.991 -0.140
C9 -2.809 -2.145 0.765
O10 -2.802 -2.324 -0.654
S11 -0.051 -0.988 -0.677
H12 3.295 1.462 1.161
H13 1.949 0.378 1.580
H14 3.627 -0.165 1.800
H15 2.468 0.131 -2.024
H16 2.543 1.630 -1.081
H17 0.233 2.600 -0.622
H18 -2.258 1.821 -0.213
H19 -3.705 -0.440 -0.284
H20 -1.893 -2.434 1.265
H21 -3.736 -2.415 1.254

SMILES: COCc1ccc([C@@H]2CO2)s1